# Proton affinities, computed (isolated molecules, 298.15 K, ±2 kJ/mol)

## CC(=O)OC1CC(O)CCC1=O

ion formed	atom	proton affinity (kJ/mol)
CC(=O)OC1CC(O)CCC1=[OH+]	O	863
CC(=[OH+])OC1CC(O)CCC1=O	O	856
CC(=O)[OH+]C1CC(O)CCC1=O	O	796

## CCCc1ccc(C#N)cc1

ion formed	atom	proton affinity (kJ/mol)
CCCc1ccc(C#[NH+])cc1	N	828

## N#Cc1cccc(S)c1

ion formed	atom	proton affinity (kJ/mol)
[NH+]#Cc1cccc(S)c1	N	809
N#Cc1cccc([SH2+])c1	S	749

## N#CCOc1cccc(C(F)(F)F)c1

ion formed	atom	proton affinity (kJ/mol)
[NH+]#CCOc1cccc(C(F)(F)F)c1	N	763
N#CC[OH+]c1cccc(C(F)(F)F)c1	O	708